Relaxed molecules, computed positions (Å). Atoms in no particular order

25
C8H11BO3S2
H -3.34 -1.55 1.88
C 1.28 0.01 2.01
O 0.99 -0.60 0.77
H 2.36 0.11 2.04
S 0.55 1.66 2.22
H -0.15 2.02 -0.48
C 0.76 2.58 -0.69
H 2.55 1.95 -3.46
C -1.74 -2.14 -1.04
H -1.16 -0.61 2.46
O 2.09 0.54 -1.59
C -0.28 -1.08 0.55
H 1.81 0.15 -0.75
H 0.93 -0.60 2.84
C -0.49 -1.62 -0.72
B 1.66 1.82 -1.75
H 0.32 -1.63 -1.43
S 1.64 2.76 0.90
H -1.90 -2.56 -2.02
C -1.30 -1.05 1.49
H 0.48 3.57 -1.02
C -2.77 -2.12 -0.11
C -2.55 -1.58 1.15
H -3.74 -2.53 -0.36
O 2.01 2.49 -2.89

SMILES: OB(O)CSSCOc1ccccc1

---

23
C9H11FOSi
H 3.05 -1.26 1.40
H -2.74 -0.35 -1.84
H 1.07 0.22 1.64
Si -2.27 0.26 2.35
H -1.40 1.43 2.63
H -0.47 1.78 0.65
C 2.95 -1.23 -0.74
O -1.98 0.22 -1.77
C 2.32 -0.77 -1.88
C 1.41 -0.05 0.65
H 2.69 -1.06 -2.85
H -3.37 -0.57 0.24
C 0.75 0.42 -0.47
C 2.52 -0.88 0.53
C -0.48 1.29 -0.32
C 1.21 0.06 -1.73
H -0.49 2.06 -1.09
C -1.74 0.48 -0.45
F 4.02 -2.03 -0.86
H -3.57 0.46 3.00
C -2.52 0.03 0.54
H -1.63 -0.93 2.97
H 0.69 0.41 -2.61

SMILES: O/C(=C/[SiH3])Cc1ccc(F)cc1

---

25
C8H13NO3
H 0.89 2.83 2.96
H 1.14 0.83 0.56
C -0.78 0.36 -0.13
N 0.22 1.22 0.46
C -0.28 -0.65 -1.15
O -0.01 -1.99 -0.73
H 1.44 -4.18 -0.56
C -1.57 -0.46 -1.94
H -1.19 1.70 -1.79
H -2.67 1.26 -0.93
H 0.45 -3.97 0.88
H -1.38 -0.13 0.63
O -1.33 2.65 1.27
C 0.95 3.04 1.89
H 1.94 2.76 1.54
H -2.33 -1.15 -1.59
H 2.21 -3.68 0.97
C -0.16 2.30 1.19
H 0.80 4.11 1.75
H -1.51 -0.49 -3.02
C -1.69 0.92 -1.24
C 1.32 -3.59 0.35
O 1.83 -1.24 0.30
C 1.10 -2.16 -0.01
H 0.59 -0.26 -1.68

SMILES: CC(=O)N[C@H]1CC[C@@H]1OC(C)=O